**Vibrations of COC/C=C\[C@H](C=O)[N+](=O)[O-], C6H9NO4 (computed, isolated molecules, harmonic)**

Frequencies (harmonic, cm-1): 34, 47, 79, 86, 110, 129, 198, 228, 231, 248, 313, 411, 437, 479, 561, 672, 701, 716, 805, 848, 930, 971, 992, 1018, 1038, 1061, 1134, 1173, 1189, 1228, 1247, 1270, 1276, 1284, 1383, 1402, 1426, 1444, 1482, 1501, 1504, 1520, 1612, 1720, 1794, 2976, 2980, 3004, 3011, 3066, 3124, 3145, 3169, 3214
Zero-point energy: 404.5 kJ/mol
Entropy at 298.15 K (vibrations below 60 cm^-1 counted as 60): 454.5 J/(mol K)
Rotational constants (GHz): 1.830, 0.689, 0.639